Electron affinities of radicals, calculated (gas phase, 298.15 K, ±2 kJ/mol)

radical,anion,electron affinity (kJ/mol)
[NH]CC#Cc1cccc(O)n1,[NH-]CC#Cc1cccc(O)n1,120
NCC#Cc1cccc([O])n1,NCC#Cc1cccc([O-])n1,281